## Calculated conformers (gas phase, atoms numbered as in the SMILES, hydrogens last, from a machine-learned potential, ±0.4 kJ/mol)

### CC#CC(=O)/C=C\[C@@H](O)C(=O)OC

conformer  shape                                                                                                                              ΔE (kJ/mol)
1          C3-C4-C6-C7 -170°; C6-C7-C8-O9 143°; C7-C8-O9-H20 128°; C7-C8-C10-O11 -126°; C8-C10-O12-C13 177°; hydrogen bond O9-H···O11 2.02 Å  0.0
2          C3-C4-C6-C7 -169°; C6-C7-C8-O9 141°; C7-C8-O9-H20 123°; C7-C8-C10-O11 -121°; C8-C10-O12-C13 179°; hydrogen bond O9-H···O11 2.02 Å  0.1
3          C3-C4-C6-C7 -21°; C6-C7-C8-O9 151°; C7-C8-O9-H20 119°; C7-C8-C10-O11 -118°; C8-C10-O12-C13 -180°; hydrogen bond O9-H···O11 2.03 Å  4.9
4          C3-C4-C6-C7 177°; C6-C7-C8-O9 -40°; C7-C8-O9-H20 66°; C7-C8-C10-O11 -119°; C8-C10-O12-C13 -179°; hydrogen bond O9-H···O5 1.83 Å    7.1

### OC[C@@H]1CCN[C@H](Cc2cnns2)[C@@H]1F

conformer  shape                                                                                                                                ΔE (kJ/mol)
1          H16-O1-C2-C3 55°; O1-C2-C3-C4 52°; N6-C7-C8-C9 66°; C7-C8-C9-C10 137°; C2 on C3 equatorial; C8 on C7 equatorial; F15 on C14 axial    0.0
2          H16-O1-C2-C3 55°; O1-C2-C3-C4 51°; N6-C7-C8-C9 -53°; C7-C8-C9-C10 -105°; C2 on C3 equatorial; C8 on C7 equatorial; F15 on C14 axial  12.1
3          H16-O1-C2-C3 56°; O1-C2-C3-C4 52°; N6-C7-C8-C9 -53°; C7-C8-C9-C10 78°; C2 on C3 equatorial; C8 on C7 equatorial; F15 on C14 axial    12.4
4          H16-O1-C2-C3 74°; O1-C2-C3-C4 -176°; N6-C7-C8-C9 -53°; C7-C8-C9-C10 80°; C2 on C3 equatorial; C8 on C7 equatorial; F15 on C14 axial  13.3
5          H16-O1-C2-C3 78°; O1-C2-C3-C4 -65°; N6-C7-C8-C9 -51°; C7-C8-C9-C10 81°; C2 on C3 equatorial; C8 on C7 equatorial; F15 on C14 axial   15.4

### OC[C@@H]1CCN[C@H](Cc2cnns2)[C@H]1F

conformer  shape                                                                                                                                      ΔE (kJ/mol)
1          H16-O1-C2-C3 172°; O1-C2-C3-C4 60°; N6-C7-C8-C9 -62°; C7-C8-C9-C10 -92°; C2 on C3 equatorial; C8 on C7 equatorial; F15 on C14 equatorial   0.0
2          H16-O1-C2-C3 -53°; O1-C2-C3-C4 -165°; N6-C7-C8-C9 -62°; C7-C8-C9-C10 86°; C2 on C3 equatorial; C8 on C7 equatorial; F15 on C14 equatorial  0.5
3          H16-O1-C2-C3 -174°; O1-C2-C3-C4 -61°; N6-C7-C8-C9 -62°; C7-C8-C9-C10 86°; C2 on C3 equatorial; C8 on C7 equatorial; F15 on C14 equatorial  2.4
4          H16-O1-C2-C3 -53°; O1-C2-C3-C4 -165°; N6-C7-C8-C9 -67°; C7-C8-C9-C10 66°; C2 on C3 equatorial; C8 on C7 equatorial; F15 on C14 equatorial  2.7
5          H16-O1-C2-C3 73°; O1-C2-C3-C4 -63°; N6-C7-C8-C9 -64°; C7-C8-C9-C10 -94°; C2 on C3 equatorial; C8 on C7 equatorial; F15 on C14 equatorial   4.8